Calculated bond dissociation enthalpy by substituent (isolated molecules, 298.15 K, from a machine-learned potential, ±2 kJ/mol):

substituent: molecule, product, bond dissociation enthalpy (kJ/mol)
aminomethyl: CN(CCN)C(=O)CS, [CH2]N(CCN)C(=O)CS + [H], 386.0
trimethylsilyl: CN(C[Si](C)(C)C)C(=O)CS, [CH2]N(C[Si](C)(C)C)C(=O)CS + [H], 386.0
H: CN(C)C(=O)CS, [CH2]N(C)C(=O)CS + [H], 387.2
cyclopropyl: CN(CC1CC1)C(=O)CS, [CH2]N(CC1CC1)C(=O)CS + [H], 387.2
benzyl: CN(CCc1ccccc1)C(=O)CS, [CH2]N(CCc1ccccc1)C(=O)CS + [H], 387.7
2-hydroxyethyl: CN(CCCO)C(=O)CS, [CH2]N(CCCO)C(=O)CS + [H], 388.7
propargyl: C#CCCN(C)C(=O)CS, C#CCCN([CH2])C(=O)CS + [H], 389.0
4-aminophenyl: CN(Cc1ccc(N)cc1)C(=O)CS, [CH2]N(Cc1ccc(N)cc1)C(=O)CS + [H], 389.2
dimethylamino: CN(C)CN(C)C(=O)CS, [CH2]N(CN(C)C)C(=O)CS + [H], 389.5
2-furyl: CN(Cc1ccco1)C(=O)CS, [CH2]N(Cc1ccco1)C(=O)CS + [H], 390.9
acetamido: CC(=O)NCN(C)C(=O)CS, [CH2]N(CNC(C)=O)C(=O)CS + [H], 391.2
methylthio: CSCN(C)C(=O)CS, [CH2]N(CSC)C(=O)CS + [H], 392.9
ethynyl: C#CCN(C)C(=O)CS, C#CCN([CH2])C(=O)CS + [H], 393.1
mercapto: CN(CS)C(=O)CS, [CH2]N(CS)C(=O)CS + [H], 393.2
formyl: CN(CC=O)C(=O)CS, [CH2]N(CC=O)C(=O)CS + [H], 393.4
carboxy: CN(CC(=O)O)C(=O)CS, [CH2]N(CC(=O)O)C(=O)CS + [H], 393.6
methoxycarbonyl: COC(=O)CN(C)C(=O)CS, [CH2]N(CC(=O)OC)C(=O)CS + [H], 394.1
trifluoromethyl: CN(CC(F)(F)F)C(=O)CS, [CH2]N(CC(F)(F)F)C(=O)CS + [H], 394.5
chloro: CN(CCl)C(=O)CS, [CH2]N(CCl)C(=O)CS + [H], 398.5
bromo: CN(CBr)C(=O)CS, [CH2]N(CBr)C(=O)CS + [H], 402.9